## Geometry and vibrations of COC(=O)[C@H]1CC[C@H]2NCSCC[C@H]2C1, C11H19NO2S, computed (gas phase, Å, at the energy minimum)

34
C11H19NO2S
C 4.917 1.231 -0.883
O 3.755 1.052 -0.066
C 2.755 0.378 -0.662
O 2.831 -0.059 -1.782
C 1.546 0.290 0.234
C 0.763 1.606 0.163
C -0.470 1.526 1.051
C -1.394 0.372 0.658
N -2.069 0.666 -0.609
C -3.467 0.331 -0.637
S -3.926 -1.435 -0.757
C -2.924 -2.170 0.560
C -1.426 -2.187 0.259
C -0.618 -0.953 0.687
C 0.650 -0.874 -0.163
H 4.666 1.793 -1.779
H 5.327 0.267 -1.172
H 5.622 1.781 -0.270
H 1.902 0.160 1.259
H 0.460 1.787 -0.873
H 1.400 2.437 0.466
H -1.036 2.456 0.997
H -0.153 1.388 2.089
H -2.180 0.321 1.414
H -1.586 0.263 -1.401
H -3.940 0.775 -1.512
H -3.935 0.754 0.250
H -3.151 -1.695 1.516
H -3.298 -3.192 0.619
H -1.309 -2.341 -0.816
H -0.976 -3.058 0.742
H -0.314 -1.089 1.731
H 1.197 -1.817 -0.092
H 0.384 -0.764 -1.219

Frequencies (harmonic, cm-1): 22, 40, 80, 107, 131, 155, 161, 208, 238, 244, 258, 270, 302, 360, 363, 380, 399, 444, 498, 528, 548, 624, 650, 698, 704, 737, 775, 804, 824, 841, 896, 918, 933, 955, 967, 984, 1006, 1044, 1062, 1080, 1087, 1104, 1138, 1143, 1161, 1175, 1186, 1201, 1216, 1221, 1226, 1242, 1267, 1285, 1304, 1313, 1327, 1330, 1339, 1364, 1370, 1379, 1390, 1398, 1408, 1422, 1471, 1479, 1480, 1482, 1484, 1492, 1496, 1497, 1509, 1512, 1790, 2996, 3021, 3026, 3029, 3032, 3042, 3046, 3050, 3057, 3065, 3070, 3075, 3092, 3094, 3101, 3112, 3147, 3178, 3535
Zero-point energy: 8.102 eV
Entropy at 298.15 K (vibrations below 60 cm^-1 counted as 60): 505.3 J/(mol K)
Rotational constants (GHz): 1.352, 0.248, 0.236